## Conformers of CSc1snnc1/C=C/C=N\O (calculated, isolated molecules, atoms numbered as in the SMILES, hydrogens last, ±0.4 kJ/mol)

| conformer | shape | energy above the lowest (kJ/mol) |
| --- | --- | --- |
| 1 | C1-S2-C3-S4 101°; N6-C7-C8-C9 -5°; C8-C9-C10-N11 179°; C10-N11-O12-H19 180° | 0.0 |
| 2 | C1-S2-C3-S4 -69°; N6-C7-C8-C9 -1°; C8-C9-C10-N11 -179°; C10-N11-O12-H19 180° | 0.3 |
| 3 | C1-S2-C3-S4 -112°; N6-C7-C8-C9 -173°; C8-C9-C10-N11 178°; C10-N11-O12-H19 179° | 1.7 |
| 4 | C1-S2-C3-S4 107°; N6-C7-C8-C9 -5°; C8-C9-C10-N11 4°; C10-N11-O12-H19 180° | 7.7 |